# Calculated isomers (gas phase, 298.15 K)

## C9H9NO3 (±0.02 eV)

isomer	relative enthalpy (eV)
O=CCCc1cccc([N+](=O)[O-])c1	2.786
CC(=O)[C@@H](c1ccccc1)[N+](=O)[O-]	2.705
N#C[C@@](O)(C[C@H]1CO1)c1ccco1	2.347
COC(=O)[C@@H]1O[C@H]1c1ccncc1	1.214
C=C[C@@H](Oc1cccnc1)C(=O)O	0.792
N#CCCOC(=O)Cc1ccco1	0.686
COC(=O)c1ccncc1C(C)=O	0.101
N#Cc1ccc(C(O)(O)CO)cc1	0.000

## C7H10FN5O2 (±0.011 eV)

isomer	relative enthalpy (eV)
O=C(Oc1nn[nH]n1)[C@@H]1NCCC[C@H]1F	0.038
O=C(Oc1nn[nH]n1)[C@@H]1NCCC[C@@H]1F	0.000

## C6H9NO2 (±0.018 eV)

isomer	relative enthalpy (eV)
COC/C=C\[C@@H](O)C#N	0.943
NC/C=C/C(C=O)C=O	0.696
COC[C@@H](O)/C=C/C#N	0.658
C=COC/C=C/C(N)=O	0.205
N#C/C=C/[C@@H](O)CCO	0.205
CC(=O)[C@@H](C=O)/C=C\N	0.000

## C15H17NO (±0.012 eV)

isomer	relative enthalpy (eV)
CC(=O)N/C=C/C=C\C=C/Cc1ccccc1	0.104
CC(=O)N/C=C/C=C/C=C\Cc1ccccc1	0.044
CC(=O)N/C=C/C=C\C=C\Cc1ccccc1	0.032
CC(=O)N/C=C/C=C/C=C/Cc1ccccc1	0.000

## C10H15N3O2S2 (±0.012 eV)

isomer	relative enthalpy (eV)
O/N=C/Cc1nnc(SC[C@@H]2CCCSC2)o1	0.008
O/N=C\Cc1nnc(SC[C@@H]2CCCSC2)o1	0.000

## C12H11NS (±0.03 eV)

isomer	relative enthalpy (eV)
C#C[C@@H](C=C)S/C=C/c1ccncc1	2.036
N#Cc1ccc([C@@H]2C[C@H]2/C=C\S)cc1	0.351
c1csc([C@@H]2C[C@@H]2c2ccncc2)c1	0.000

## C19H22N4O (±0.015 eV)

isomer	relative enthalpy (eV)
CCOc1[nH]cc(CN)c1/C=C\CCc1cnnc2ccccc12	0.010
CCOc1[nH]cc(CN)c1/C=C/CCc1cnnc2ccccc12	0.000

## C9H17NO2S (±0.01 eV)

isomer	relative enthalpy (eV)
COC(=O)[C@@H]1SCNC[C@H]1C(C)C	0.003
COC(=O)[C@@H]1SCNC[C@@H]1C(C)C	0.000